## Tautomers (computed, gas phase, 298.15 K, machine-learned potential, ±1.8 kJ/mol)

| tautomer A | tautomer B | ΔH (A to B) (kJ/mol) | ΔG (A to B) (kJ/mol) | B at equilibrium (%) |
| --- | --- | --- | --- | --- |
| CC(=O)OC=CN | CC(=O)OCC=N | 0.7 | 1.0 | 40 |
| C=C(O)OC=CN | CC(=O)OCC=N | -107.7 | -109.8 | >99 |
| C=C(O)OCC=N | CC(=O)OCC=N | -107.1 | -113.3 | >99 |
| CC(C)(C)C(N)=CCC(=O)O | CC(C)(C)C(=N)CCC(=O)O | -11.8 | -9.6 | 98 |
| CC(C)(C)C(N)=CC=C(O)O | CC(C)(C)C(=N)CCC(=O)O | -88.0 | -88.2 | >99 |
| CC(C)(C)C(=N)CC=C(O)O | CC(C)(C)C(=N)CCC(=O)O | -83.3 | -83.6 | >99 |
| CC(C)(C)CC(N)=C1CO1 | CC(C)(C)CC(=N)C1CO1 | -57.5 | -55.1 | >99 |
| CC(C)(C)C=C(N)C1CO1 | CC(C)(C)CC(=N)C1CO1 | -11.4 | -11.3 | 99 |
| CC(C)=C(N)CCC#N | CC(C)C(=N)CCC#N | -14.2 | -11.4 | >99 |
| CC(C)C(N)=CCC#N | CC(C)C(=N)CCC#N | -11.1 | -11.3 | 99 |